## Computed isomers of C6H9N5O (isolated molecules, 298.15 K, ±0.9 kJ/mol)

| isomer | enthalpy above the lowest of these (kJ/mol) |
| --- | --- |
| NN[C@H]1c2nn[nH]c2C[C@@H]1C=O | 0.0 |
| NN[C@H]1c2nn[nH]c2C[C@H]1C=O | 2.8 |